## Enthalpies of homolysis, computed (isolated molecules, 298.15 K, ±0.5 kcal/mol)

### CC(N)CCc1ccccc1

bond,radicals formed,enthalpy of homolysis (kcal/mol)
C-C,[CH3] + N[CH]CCc1ccccc1,83.2
C-N,C[CH]CCc1ccccc1 + [NH2],86.5
C-C,C[CH]N + [CH2]Cc1ccccc1,83.4
C-C,[CH2]C(C)N + [CH2]c1ccccc1,78.3
C-C,[CH2]CC(C)N + [c]1ccccc1,102.6
C-H,[CH2]C(N)CCc1ccccc1 + [H],102.0
C-H,C[C](N)CCc1ccccc1 + [H],91.5
N-H,CC([NH])CCc1ccccc1 + [H],100.1
C-H,CC(N)[CH]Cc1ccccc1 + [H],99.8
C-H,CC(N)C[CH]c1ccccc1 + [H],87.9
C-H,CC(N)CCc1[c]cccc1 + [H],113.0
C-H,CC(N)CCc1c[c]ccc1 + [H],112.3
C-H,CC(N)CCc1cc[c]cc1 + [H],112.8

### NNC1OCNCC1[N+](=O)[O-]

bond,radicals formed,enthalpy of homolysis (kcal/mol)
N-N,[NH2] + [NH]C1OCNCC1[N+](=O)[O-],67.9
C-N,[NH]N + O=[N+]([O-])C1[CH]OCNC1,68.2
N-H,[NH]NC1OCNCC1[N+](=O)[O-] + [H],84.2
N-H,N[N]C1OCNCC1[N+](=O)[O-] + [H],82.2
C-H,NN[C]1OCNCC1[N+](=O)[O-] + [H],91.0
C-H,NNC1O[CH]NCC1[N+](=O)[O-] + [H],97.9
N-H,NNC1OC[N]CC1[N+](=O)[O-] + [H],100.0
C-H,NNC1OCN[CH]C1[N+](=O)[O-] + [H],96.8
C-H,NNC1OCNC[C]1[N+](=O)[O-] + [H],101.5
C-N,NNC1[CH]CNCO1 + O=[N+][O-],62.5

### CC(C)(C)CNC(=O)c1cccc(F)c1

bond,radicals formed,enthalpy of homolysis (kcal/mol)
C-C,[CH3] + C[C](C)CNC(=O)c1cccc(F)c1,88.7
C-C,C[C](C)C + [CH2]NC(=O)c1cccc(F)c1,81.3
C-N,[CH2]C(C)(C)C + [NH]C(=O)c1cccc(F)c1,96.3
C-N,CC(C)(C)C[NH] + O=[C]c1cccc(F)c1,96.8
C-C,CC(C)(C)CN[C]=O + Fc1c[c]ccc1,100.9
C-F,CC(C)(C)CNC(=O)c1c[c]ccc1 + [F],126.3
C-H,[CH2]C(C)(C)CNC(=O)c1cccc(F)c1 + [H],102.1
C-H,CC(C)(C)[CH]NC(=O)c1cccc(F)c1 + [H],94.1
N-H,CC(C)(C)C[N]C(=O)c1cccc(F)c1 + [H],105.7
C-H,CC(C)(C)CNC(=O)c1[c]ccc(F)c1 + [H],111.6
C-H,CC(C)(C)CNC(=O)c1c[c]cc(F)c1 + [H],113.1
C-H,CC(C)(C)CNC(=O)c1cc[c]c(F)c1 + [H],115.4
C-H,CC(C)(C)CNC(=O)c1[c]c(F)ccc1 + [H],113.3

### OCOC(F)(F)F

bond,radicals formed,enthalpy of homolysis (kcal/mol)
C-O,[OH] + [CH2]OC(F)(F)F,99.8
C-O,[CH2]O + [O]C(F)(F)F,100.4
C-O,[O]CO + F[C](F)F,101.9
C-F,OCO[C](F)F + [F],127.8
O-H,[O]COC(F)(F)F + [H],106.3
C-H,O[CH]OC(F)(F)F + [H],98.6

### CC(C)(C)c1cccc(C(=O)NCC(N)=O)c1

bond,radicals formed,enthalpy of homolysis (kcal/mol)
C-C,[CH3] + C[C](C)c1cccc(C(=O)NCC(N)=O)c1,76.0
C-C,C[C](C)C + NC(=O)CNC(=O)c1c[c]ccc1,99.2
C-C,CC(C)(C)c1c[c]ccc1 + NC(=O)CN[C]=O,102.8
C-N,CC(C)(C)c1cccc([C]=O)c1 + [NH]CC(N)=O,96.0
C-N,CC(C)(C)c1cccc(C([NH])=O)c1 + [CH2]C(N)=O,92.9
C-C,[CH2]NC(=O)c1cccc(C(C)(C)C)c1 + N[C]=O,82.2
C-N,CC(C)(C)c1cccc(C(=O)NC[C]=O)c1 + [NH2],101.6
C-H,[CH2]C(C)(C)c1cccc(C(=O)NCC(N)=O)c1 + [H],102.3
C-H,CC(C)(C)c1[c]ccc(C(=O)NCC(N)=O)c1 + [H],111.6
C-H,CC(C)(C)c1c[c]cc(C(=O)NCC(N)=O)c1 + [H],112.7
C-H,CC(C)(C)c1cc[c]c(C(=O)NCC(N)=O)c1 + [H],111.1
N-H,CC(C)(C)c1cccc(C(=O)[N]CC(N)=O)c1 + [H],107.0
C-H,CC(C)(C)c1cccc(C(=O)N[CH]C(N)=O)c1 + [H],84.4
N-H,CC(C)(C)c1cccc(C(=O)NCC([NH])=O)c1 + [H],113.7
C-H,CC(C)(C)c1[c]c(C(=O)NCC(N)=O)ccc1 + [H],109.5